**Geometry (computed, isolated molecules, Å, at the energy minimum)**

17
C4H8N2O2S
H -1.855 -2.795 0.126
S -0.596 -3.247 0.211
N 1.534 -1.585 -0.177
N 0.002 0.581 -0.005
H -0.095 3.903 0.717
H 1.646 -1.745 0.817
H 0.121 -1.893 -1.647
O -1.921 -0.568 -0.281
O 1.528 2.735 0.499
C -0.700 -0.537 -0.257
C 0.335 2.911 0.508
H 2.133 -2.239 -0.660
H -1.341 1.751 1.099
H 1.011 0.551 -0.023
C -0.665 1.824 0.242
C 0.153 -1.769 -0.564
H -1.291 2.123 -0.605

Structure: N[C@@H](S)C(=O)NCC=O

15
C3H7ClN2OS
N -0.405 -1.509 1.239
S -2.800 -0.435 0.509
H -2.901 0.487 -0.457
H -0.633 -1.019 2.095
N 0.955 0.425 0.036
O -0.821 1.097 -1.210
H -1.088 -1.618 -0.705
H 2.590 1.677 0.206
Cl 2.772 0.704 -1.920
C -0.321 0.319 -0.424
H 1.295 -0.346 0.589
H 1.284 2.214 -0.900
H -0.698 -2.469 1.351
C -1.078 -0.897 0.113
C 1.849 1.371 -0.521

Structure: N[C@@H](S)C(=O)NCCl

17
C3H7N3O3S
O -0.838 0.087 -1.564
N 0.446 -0.667 0.147
H 0.818 -2.703 0.326
C -0.152 0.314 -0.590
H 2.049 1.815 0.473
C 0.087 1.726 -0.061
O -1.791 -1.546 1.287
O -1.586 -3.533 0.435
S 0.395 2.872 -1.450
H 1.054 2.583 1.514
H -0.096 -2.196 -1.125
N -1.223 -2.385 0.617
C 0.087 -2.009 -0.073
H -0.844 2.009 0.430
H -0.409 2.238 -2.312
N 1.144 1.767 0.926
H 0.859 -0.373 1.018

Structure: N[C@@H](S)C(=O)NC[N+](=O)[O-]

22
C5H12N2O2Si
H 2.241 0.400 1.039
H -0.577 2.216 0.613
N -0.552 -0.381 0.358
O -1.504 1.408 2.354
H 0.028 -0.668 1.128
C 1.579 -0.284 -0.785
C -1.492 2.248 1.189
H -1.939 3.223 1.329
C 0.078 -0.061 -0.791
C -2.333 1.060 1.244
H -2.427 -0.207 -0.466
Si 1.919 -1.798 -1.870
H 1.695 -1.479 -3.287
H -3.394 1.193 1.426
H -2.367 -1.063 1.082
H 1.053 -2.914 -1.445
H 3.010 -0.944 0.545
C -1.972 -0.214 0.524
H 2.002 0.580 -1.307
H 3.333 -2.175 -1.654
O -0.491 0.348 -1.794
N 2.110 -0.485 0.566

Structure: N[C@@H]([SiH3])C(=O)NC[C@@H]1CO1

20
C4H11FN2OSi
H 1.700 3.479 -1.188
O 1.260 -1.067 -0.767
H 3.096 1.507 -1.243
C -0.364 -1.604 1.421
N -0.356 -0.376 0.665
H 0.649 -2.004 1.437
Si 1.894 2.113 -0.654
F -2.591 -2.178 0.864
H 2.013 2.185 0.814
C 0.349 1.117 -1.108
H -0.773 2.839 -0.912
H -1.659 1.527 -1.277
H -1.025 -2.819 -0.225
C -1.280 -2.640 0.818
H 0.423 0.890 -2.176
N -0.866 1.848 -0.736
C 0.455 -0.221 -0.402
H -0.676 -1.388 2.441
H -1.013 0.364 0.849
H -1.236 -3.573 1.378

Structure: N[C@@H]([SiH3])C(=O)NCCF

28
C9H14N2O2Si
H -1.794 -1.058 1.942
C -0.565 -1.796 -0.282
H -1.083 -2.125 -2.324
H 2.655 -3.810 -1.037
C -0.181 2.873 0.488
C -1.342 1.906 0.595
H 1.798 2.930 1.059
H -0.070 0.599 1.440
C 1.529 -2.739 0.441
H -2.938 -0.029 1.038
O -2.433 2.172 0.126
H 0.766 2.839 2.312
C -1.920 -0.396 1.086
O -1.736 -1.115 -0.122
C -0.341 -2.307 -1.561
H 0.527 1.399 -1.734
N 0.932 2.512 1.369
H 1.682 3.487 -1.403
H -0.606 3.498 -2.183
H 0.225 -1.633 1.725
C 1.756 -3.249 -0.827
H -0.597 3.868 0.667
C 0.811 -3.029 -1.827
Si 0.370 2.808 -1.328
C 0.374 -2.010 0.724
H 2.251 -2.902 1.228
N -1.044 0.725 1.209
H 0.973 -3.420 -2.822

Structure: N[C@@H]([SiH3])C(=O)NCOc1ccccc1